Calculated positions (Å) and forces (eV/Å, ±0.009), distorted molecules. Atoms in the order of the SMILES, hydrogens last

O[C@@H](S)C(F)(F)F

Energy above the relaxed shape: 0.598 eV

Positions:
O1 -1.459 0.218 0.383
C2 -0.205 0.525 -0.213
S3 0.903 1.332 1.039
C4 0.331 -0.748 -0.685
F5 1.368 -0.482 -1.340
F6 0.577 -1.648 0.299
F7 -0.495 -1.357 -1.560
H8 -1.631 0.819 1.037
H9 -0.272 1.319 -0.878
H10 1.011 0.306 1.888

Forces:
O1 0.851 -2.197 -2.924
C2 -1.551 0.272 4.774
S3 -0.028 -0.138 -0.368
C4 -1.963 -1.902 -0.012
F5 4.020 0.161 -1.710
F6 -0.028 0.772 -0.514
F7 -0.470 -0.005 0.437
H8 -0.592 2.359 2.421
H9 -0.140 0.819 -2.034
H10 -0.096 -0.139 -0.069

CN(C)/C=C\C(=O)O

Energy above the relaxed shape: 1.352 eV

Positions:
C1 -0.928 0.727 1.008
N2 0.450 0.622 0.630
C3 1.251 1.742 1.128
C4 0.794 -0.144 -0.363
C5 0.288 -1.059 -1.219
C6 -0.877 -1.710 -1.052
O7 -1.621 -1.940 -0.106
O8 -1.124 -2.527 -2.119
H9 -1.437 1.515 0.415
H10 -1.014 1.103 2.031
H11 -1.495 -0.153 0.883
H12 2.380 1.485 0.898
H13 1.281 1.812 2.166
H14 0.993 2.687 0.739
H15 1.923 0.251 -0.753
H16 0.870 -1.329 -2.091
H17 -1.903 -2.983 -1.926

Forces:
C1 -0.941 2.093 0.504
N2 -1.351 0.968 1.926
C3 3.549 -2.492 -1.735
C4 5.909 2.022 -2.951
C5 2.230 1.958 0.024
C6 -3.745 -4.797 0.234
O7 0.124 1.502 0.809
O8 2.028 1.354 -1.846
H9 0.332 -0.272 -0.064
H10 0.163 -0.361 0.040
H11 -0.225 -1.170 -0.054
H12 -2.182 0.747 0.021
H13 -0.637 -0.200 1.868
H14 -0.485 0.954 -0.835
H15 -2.887 -1.361 1.107
H16 -0.022 0.145 0.299
H17 -1.859 -1.091 0.653

NC(=O)[C@@H](O)CC1CCC1

Energy above the relaxed shape: 1.761 eV

Positions:
N1 -2.797 0.799 -1.535
C2 -2.770 0.051 -0.359
O3 -3.655 -0.778 -0.069
C4 -1.499 0.095 0.402
O5 -1.758 -0.486 1.559
C6 -0.397 -0.523 -0.434
C7 0.888 -0.443 0.375
C8 1.638 0.887 0.685
C9 2.995 0.257 0.469
C10 2.329 -0.794 -0.159
H11 -3.749 0.734 -2.124
H12 -2.088 1.429 -1.805
H13 -1.321 1.155 0.598
H14 -2.638 -0.909 1.496
H15 -0.572 -1.527 -0.587
H16 -0.192 -0.103 -1.371
H17 0.767 -0.943 1.389
H18 1.399 1.469 1.581
H19 1.376 1.585 -0.230
H20 3.753 0.878 0.009
H21 3.334 -0.015 1.464
H22 2.281 -0.741 -1.262
H23 2.618 -1.849 -0.087

Forces:
N1 -4.361 -1.730 -0.247
C2 -1.563 -0.894 -2.942
O3 1.030 1.775 -0.290
C4 -0.619 2.124 -2.024
O5 -0.079 -2.112 3.392
C6 2.023 0.977 2.363
C7 2.130 -0.316 2.564
C8 -2.392 3.279 -2.141
C9 1.257 3.095 3.321
C10 -2.889 -5.633 -4.551
H11 3.298 0.308 1.893
H12 0.511 0.540 -0.075
H13 0.598 0.249 -0.235
H14 0.491 0.078 -0.109
H15 -0.811 -2.292 -0.349
H16 -0.217 1.096 -1.400
H17 -0.121 0.258 -1.270
H18 0.132 -0.233 -0.040
H19 0.619 -0.947 1.585
H20 0.098 -0.203 -0.347
H21 0.447 -0.210 0.084
H22 0.093 0.640 0.158
H23 0.327 0.152 0.659